Distorted molecules: computed positions (Å) and forces (meV/Å, ±9); atoms in the order of the SMILES, hydrogens last

O=[N+]([O-])/C(=C/OC(F)(F)F)C1CC1:

Energy above the relaxed shape: 1530 meV

| atom | x (Å) | y (Å) | z (Å) | Fx (meV/Å) | Fy (meV/Å) | Fz (meV/Å) |
| --- | --- | --- | --- | --- | --- | --- |
| O1 | -2.439 | 0.546 | 1.756 | -1417 | -1558 | 3628 |
| N2 | -2.042 | 0.906 | 0.728 | 1660 | 2543 | -4904 |
| O3 | -2.470 | 1.879 | 0.079 | -28 | -772 | 636 |
| C4 | -0.822 | 0.237 | 0.020 | -3207 | 1606 | 3021 |
| C5 | -0.520 | -0.836 | 0.680 | 1635 | -3652 | 1439 |
| O6 | 0.619 | -1.564 | 0.122 | -2576 | -384 | 1810 |
| C7 | 0.772 | -2.733 | 0.797 | 3301 | -1310 | -1071 |
| F8 | 1.171 | -2.526 | 2.061 | -608 | -161 | -464 |
| F9 | -0.235 | -3.616 | 0.811 | 457 | 1229 | -144 |
| F10 | 1.852 | -3.352 | 0.144 | -1933 | 785 | 1118 |
| C11 | -0.295 | 0.994 | -1.023 | 3104 | 1114 | -772 |
| C12 | 1.211 | 1.049 | -1.142 | 2844 | -1795 | -1124 |
| C13 | 0.549 | 2.301 | -0.864 | -955 | -2091 | 4467 |
| H14 | -1.044 | -1.292 | 1.662 | 1307 | 1357 | -2708 |
| H15 | -0.801 | 0.942 | -1.919 | -1010 | -87 | -1762 |
| H16 | 1.639 | 0.948 | -2.164 | -511 | -93 | 804 |
| H17 | 1.924 | 0.541 | -0.392 | -1648 | 990 | -1032 |
| H18 | 0.399 | 3.028 | -1.547 | -377 | 2059 | -2092 |
| H19 | 0.600 | 2.599 | 0.199 | -40 | 221 | -853 |

C[C@@H]1NC(=O)[C@@H]1CF:

Energy above the relaxed shape: 611 meV

| atom | x (Å) | y (Å) | z (Å) | Fx (meV/Å) | Fy (meV/Å) | Fz (meV/Å) |
| --- | --- | --- | --- | --- | --- | --- |
| C1 | -0.388 | 1.676 | -0.218 | -1354 | -1254 | 3404 |
| C2 | 0.643 | 0.700 | 0.229 | -1786 | -2724 | -3638 |
| N3 | 1.371 | 0.051 | -0.906 | 638 | 2621 | -885 |
| C4 | 1.038 | -1.189 | -0.668 | -862 | -1874 | 1419 |
| O5 | 1.288 | -2.258 | -1.148 | 217 | -536 | -703 |
| C6 | 0.212 | -0.785 | 0.555 | 798 | 1150 | 1862 |
| C7 | -1.217 | -1.109 | 0.526 | -1531 | -253 | -504 |
| F8 | -1.890 | -0.549 | 1.617 | 284 | 64 | -65 |
| H9 | 0.010 | 2.512 | -0.625 | 1473 | 2572 | -1271 |
| H10 | -1.021 | 1.233 | -0.934 | -995 | -442 | -610 |
| H11 | -0.947 | 2.007 | 0.717 | 280 | -442 | -1316 |
| H12 | 1.335 | 1.064 | 0.844 | 2406 | 1591 | 2861 |
| H13 | 1.855 | 0.448 | -1.690 | 246 | 33 | -126 |
| H14 | 0.632 | -1.073 | 1.542 | -123 | -197 | -730 |
| H15 | -1.353 | -2.189 | 0.604 | -45 | 76 | -205 |
| H16 | -1.730 | -0.723 | -0.382 | 354 | -386 | 507 |

CSCSSC[Si](C)(C)C:

Energy above the relaxed shape: 358 meV

| atom | x (Å) | y (Å) | z (Å) | Fx (meV/Å) | Fy (meV/Å) | Fz (meV/Å) |
| --- | --- | --- | --- | --- | --- | --- |
| C1 | -1.689 | 3.464 | -0.664 | -13 | -1413 | -1371 |
| S2 | -2.703 | 1.998 | -0.300 | 181 | 417 | 683 |
| C3 | -2.826 | 1.303 | -1.926 | -831 | 404 | -338 |
| S4 | -1.335 | 0.817 | -2.761 | 602 | -210 | -356 |
| S5 | -0.664 | -0.734 | -1.619 | -98 | -21 | -310 |
| C6 | 0.437 | 0.033 | -0.448 | -1321 | -335 | 1683 |
| Si7 | 1.194 | -1.237 | 0.724 | -844 | -500 | 850 |
| C8 | 2.287 | -2.423 | -0.177 | -1135 | -331 | -1058 |
| C9 | -0.201 | -2.158 | 1.643 | 1331 | -1303 | -2374 |
| C10 | 2.198 | -0.329 | 1.979 | 45 | 50 | 2063 |
| H11 | -0.752 | 3.103 | -1.106 | -191 | 252 | 87 |
| H12 | -1.487 | 3.938 | 0.248 | 191 | 718 | 1237 |
| H13 | -2.192 | 4.125 | -1.360 | -83 | 103 | 20 |
| H14 | -3.316 | 2.045 | -2.570 | 196 | -174 | -100 |
| H15 | -3.496 | 0.453 | -1.861 | -65 | -143 | 124 |
| H16 | -0.133 | 0.761 | 0.171 | 313 | -437 | -342 |
| H17 | 1.235 | 0.530 | -0.896 | 1278 | 923 | -1124 |
| H18 | 3.085 | -1.921 | -0.682 | 657 | 355 | -206 |
| H19 | 1.720 | -2.942 | -0.971 | 69 | 255 | 214 |
| H20 | 2.676 | -3.210 | 0.427 | 419 | -411 | 699 |
| H21 | -0.798 | -2.733 | 0.899 | 340 | 285 | 467 |
| H22 | 0.231 | -2.869 | 2.330 | 104 | -221 | 302 |
| H23 | -0.854 | -1.530 | 2.139 | -1285 | 1419 | 1113 |
| H24 | 1.573 | 0.319 | 2.651 | 396 | -322 | -820 |
| H25 | 2.693 | -1.014 | 2.732 | -439 | 385 | -998 |
| H26 | 2.989 | 0.273 | 1.554 | 185 | 258 | -142 |